Reaction enthalpies from bond strengths, computed (gas phase, 298.15 K, bond dissociation enthalpies in kcal/mol, from a machine-learned potential, ±0.5 kcal/mol)

NC(=O)CNS(=O)(=O)c1cccc(Br)c1 + Br -> NBr + O=CCNS(=O)(=O)c1cccc(Br)c1; broken N-C in NC(=O)CNS(=O)(=O)c1cccc(Br)c1 100.6, Br-H in Br 87.2; formed N-Br in NBr 52.1, C-H in O=CCNS(=O)(=O)c1cccc(Br)c1 90.3; ΔH 187.8 - 142.4 = 45.4 kcal/mol

C#CPC + N -> C#CN + CP; broken C-P in C#CPC 109.2, N-H in N 107.2; formed C-N in C#CN 120.8, P-H in CP 81.1; ΔH 216.4 - 201.9 = 14.5 kcal/mol